Conformers, calculated (gas phase, atoms numbered as in the SMILES, hydrogens last, from a machine-learned potential, ±0.4 kJ/mol)

**CS[C@@H]1[C@H](SCC(=O)Nc2nnccc2O)CCN[C@H]1C(N)=O**

conformer,shape,energy above the lowest (kJ/mol)
1,C1-S2-C3-C4 -153°; C3-C4-S5-C6 154°; C4-S5-C6-C7 -156°; S5-C6-C7-O8 -150°; C6-C7-N9-C10 173°; S2 on C3 axial; S5 on C4 equatorial; C21 on C20 axial; hydrogen bond O16-H···O8 1.60 Å,0.00
2,C1-S2-C3-C4 -158°; C3-C4-S5-C6 -67°; C4-S5-C6-C7 90°; S5-C6-C7-O8 -171°; C6-C7-N9-C10 174°; hydrogen bond O16-H···O8 1.59 Å,11.72
3,C1-S2-C3-C4 -150°; C3-C4-S5-C6 -21°; C4-S5-C6-C7 -83°; S5-C6-C7-O8 150°; C6-C7-N9-C10 172°; S2 on C3 equatorial; S5 on C4 axial; C21 on C20 equatorial; hydrogen bond O16-H···O8 1.62 Å,12.94
4,C1-S2-C3-C4 -101°; C3-C4-S5-C6 77°; C4-S5-C6-C7 69°; S5-C6-C7-O8 -166°; C6-C7-N9-C10 -168°; hydrogen bond O16-H···O8 1.62 Å,14.69

**CS[C@H]1[C@@H](C(N)=O)NCC[C@H]1SCC(=O)Nc1nnccc1O**

conformer,shape,energy above the lowest (kJ/mol)
1,C1-S2-C3-C4 152°; C3-C4-C5-N6 148°; C4-C5-N6-H29 175°; C10-C11-S12-C13 -179°; C11-S12-C13-C14 50°; S2 on C3 equatorial; C5 on C4 axial; S12 on C11 axial; hydrogen bond O23-H···O15 1.62 Å,0.00
2,C1-S2-C3-C4 35°; C3-C4-C5-N6 144°; C4-C5-N6-H29 174°; C10-C11-S12-C13 -178°; C11-S12-C13-C14 75°; S2 on C3 equatorial; C5 on C4 axial; S12 on C11 axial; hydrogen bond O23-H···O15 1.59 Å,17.09
3,C1-S2-C3-C4 75°; C3-C4-C5-N6 93°; C4-C5-N6-H29 -4°; C10-C11-S12-C13 -81°; C11-S12-C13-C14 -71°; hydrogen bond O23-H···O15 1.60 Å,21.91
4,C1-S2-C3-C4 55°; C3-C4-C5-N6 157°; C4-C5-N6-H29 -15°; C10-C11-S12-C13 38°; C11-S12-C13-C14 81°; S2 on C3 equatorial; C5 on C4 axial; S12 on C11 axial; hydrogen bond O23-H···O7 1.76 Å,34.32

**c1cc([C@@H]2CO2)ccc1C1CC1**

conformer,shape,energy above the lowest (kJ/mol)
1,C2-C3-C4-C5 -132°; C8-C9-C10-C11 36°,0.00
2,C2-C3-C4-C5 49°; C8-C9-C10-C11 148°,4.26

**O=C(O)C[C@@H](Br)CCl**

conformer,shape,energy above the lowest (kJ/mol)
1,O1-C2-O3-H9 1°; O1-C2-C4-C5 26°; C2-C4-C5-Br6 71°; C4-C5-C7-Cl8 66°,0.00
2,O1-C2-O3-H9 0°; O1-C2-C4-C5 -7°; C2-C4-C5-Br6 171°; C4-C5-C7-Cl8 -54°,2.31
3,O1-C2-O3-H9 -1°; O1-C2-C4-C5 -26°; C2-C4-C5-Br6 -62°; C4-C5-C7-Cl8 62°,2.48
4,O1-C2-O3-H9 1°; O1-C2-C4-C5 -135°; C2-C4-C5-Br6 61°; C4-C5-C7-Cl8 66°,2.77
5,O1-C2-O3-H9 0°; O1-C2-C4-C5 28°; C2-C4-C5-Br6 72°; C4-C5-C7-Cl8 -55°,6.69